Bond dissociation enthalpy by substituent (calculated, gas phase, 298.15 K, machine-learned potential, ±0.02 eV)

{"substituent": "cyclopropyl", "molecule": "CSc1cscc1C1CC1", "product": "CSc1cs[c]c1C1CC1 + [H]", "bond_dissociation_enthalpy_ev": 5.063}
{"substituent": "amino", "molecule": "CSc1cscc1N", "product": "CSc1cs[c]c1N + [H]", "bond_dissociation_enthalpy_ev": 5.114}
{"substituent": "acetamido", "molecule": "CSc1cscc1NC(C)=O", "product": "CSc1cs[c]c1NC(C)=O + [H]", "bond_dissociation_enthalpy_ev": 5.136}
{"substituent": "fluoro", "molecule": "CSc1cscc1F", "product": "CSc1cs[c]c1F + [H]", "bond_dissociation_enthalpy_ev": 5.182}
{"substituent": "H", "molecule": "CSc1ccsc1", "product": "CSc1c[c]sc1 + [H]", "bond_dissociation_enthalpy_ev": 5.081}
{"substituent": "methoxycarbonyl", "molecule": "COC(=O)c1cscc1SC", "product": "COC(=O)c1[c]scc1SC + [H]", "bond_dissociation_enthalpy_ev": 5.106}
{"substituent": "hydroxymethyl", "molecule": "CSc1cscc1CO", "product": "CSc1cs[c]c1CO + [H]", "bond_dissociation_enthalpy_ev": 5.079}
{"substituent": "benzyl", "molecule": "CSc1cscc1Cc1ccccc1", "product": "CSc1cs[c]c1Cc1ccccc1 + [H]", "bond_dissociation_enthalpy_ev": 5.076}
{"substituent": "ethynyl", "molecule": "C#Cc1cscc1SC", "product": "C#Cc1[c]scc1SC + [H]", "bond_dissociation_enthalpy_ev": 5.121}
{"substituent": "acetyl", "molecule": "CSc1cscc1C(C)=O", "product": "CSc1cs[c]c1C(C)=O + [H]", "bond_dissociation_enthalpy_ev": 5.025}
{"substituent": "vinyl", "molecule": "C=Cc1cscc1SC", "product": "C=Cc1[c]scc1SC + [H]", "bond_dissociation_enthalpy_ev": 5.077}
{"substituent": "aminomethyl", "molecule": "CSc1cscc1CN", "product": "CSc1cs[c]c1CN + [H]", "bond_dissociation_enthalpy_ev": 5.074}

{"substituent": "amino", "molecule": "NCCc1ccncc1", "product": "NC[CH]c1ccncc1 + [H]", "bond_dissociation_enthalpy_ev": 3.897}
{"substituent": "hydroxy", "molecule": "OCCc1ccncc1", "product": "OC[CH]c1ccncc1 + [H]", "bond_dissociation_enthalpy_ev": 3.932}
{"substituent": "hydroxymethyl", "molecule": "OCCCc1ccncc1", "product": "OCC[CH]c1ccncc1 + [H]", "bond_dissociation_enthalpy_ev": 3.874}
{"substituent": "acetyl", "molecule": "CC(=O)CCc1ccncc1", "product": "CC(=O)C[CH]c1ccncc1 + [H]", "bond_dissociation_enthalpy_ev": 3.862}
{"substituent": "bromo", "molecule": "BrCCc1ccncc1", "product": "BrC[CH]c1ccncc1 + [H]", "bond_dissociation_enthalpy_ev": 3.802}
{"substituent": "formyl", "molecule": "O=CCCc1ccncc1", "product": "O=CC[CH]c1ccncc1 + [H]", "bond_dissociation_enthalpy_ev": 3.850}
{"substituent": "H", "molecule": "CCc1ccncc1", "product": "C[CH]c1ccncc1 + [H]", "bond_dissociation_enthalpy_ev": 3.821}
{"substituent": "oxiranyl", "molecule": "c1cc(CCC2CO2)ccn1", "product": "[CH](CC1CO1)c1ccncc1 + [H]", "bond_dissociation_enthalpy_ev": 3.876}
{"substituent": "carboxy", "molecule": "O=C(O)CCc1ccncc1", "product": "O=C(O)C[CH]c1ccncc1 + [H]", "bond_dissociation_enthalpy_ev": 3.864}
{"substituent": "acetoxy", "molecule": "CC(=O)OCCc1ccncc1", "product": "CC(=O)OC[CH]c1ccncc1 + [H]", "bond_dissociation_enthalpy_ev": 3.901}
{"substituent": "4-methoxyphenyl", "molecule": "COc1ccc(CCc2ccncc2)cc1", "product": "COc1ccc(C[CH]c2ccncc2)cc1 + [H]", "bond_dissociation_enthalpy_ev": 3.892}
{"substituent": "chloromethyl", "molecule": "ClCCCc1ccncc1", "product": "ClCC[CH]c1ccncc1 + [H]", "bond_dissociation_enthalpy_ev": 3.900}

{"substituent": "H", "molecule": "COC(=O)CC(=O)O", "product": "[CH2]OC(=O)CC(=O)O + [H]", "bond_dissociation_enthalpy_ev": 4.360}
{"substituent": "carboxy", "molecule": "O=C(O)COC(=O)CC(=O)O", "product": "O=C(O)[CH]OC(=O)CC(=O)O + [H]", "bond_dissociation_enthalpy_ev": 4.126}
{"substituent": "fluoro", "molecule": "O=C(O)CC(=O)OCF", "product": "O=C(O)CC(=O)O[CH]F + [H]", "bond_dissociation_enthalpy_ev": 4.423}
{"substituent": "nitro", "molecule": "O=C(O)CC(=O)OC[N+](=O)[O-]", "product": "O=C(O)CC(=O)O[CH][N+](=O)[O-] + [H]", "bond_dissociation_enthalpy_ev": 4.312}
{"substituent": "chloro", "molecule": "O=C(O)CC(=O)OCCl", "product": "O=C(O)CC(=O)O[CH]Cl + [H]", "bond_dissociation_enthalpy_ev": 4.297}
{"substituent": "hydroxymethyl", "molecule": "O=C(O)CC(=O)OCCO", "product": "O=C(O)CC(=O)O[CH]CO + [H]", "bond_dissociation_enthalpy_ev": 4.381}
{"substituent": "benzyl", "molecule": "O=C(O)CC(=O)OCCc1ccccc1", "product": "O=C(O)CC(=O)O[CH]Cc1ccccc1 + [H]", "bond_dissociation_enthalpy_ev": 4.290}
{"substituent": "hydroxy", "molecule": "O=C(O)CC(=O)OCO", "product": "O=C(O)CC(=O)O[CH]O + [H]", "bond_dissociation_enthalpy_ev": 4.285}
{"substituent": "methoxycarbonyl", "molecule": "COC(=O)COC(=O)CC(=O)O", "product": "COC(=O)[CH]OC(=O)CC(=O)O + [H]", "bond_dissociation_enthalpy_ev": 4.056}
{"substituent": "mercapto", "molecule": "O=C(O)CC(=O)OCS", "product": "O=C(O)CC(=O)O[CH]S + [H]", "bond_dissociation_enthalpy_ev": 4.216}
{"substituent": "amino", "molecule": "NCOC(=O)CC(=O)O", "product": "N[CH]OC(=O)CC(=O)O + [H]", "bond_dissociation_enthalpy_ev": 4.258}
{"substituent": "methylsulfonyl", "molecule": "CS(=O)(=O)COC(=O)CC(=O)O", "product": "CS(=O)(=O)[CH]OC(=O)CC(=O)O + [H]", "bond_dissociation_enthalpy_ev": 4.349}